## Calculated conformers (gas phase, atoms numbered as in the SMILES, hydrogens last, ±0.1 kcal/mol)

### CS[C@@H]1CCC(=O)[C@@H](N)C1

| conformer | shape | energy above the lowest (kcal/mol) |
| --- | --- | --- |
| 1 | C1-S2-C3-C4 -173°; C6-C8-N9-H20 -63° | 0.00 |
| 2 | C1-S2-C3-C4 -67°; C6-C8-N9-H20 -61° | 0.17 |
| 3 | C1-S2-C3-C4 -70°; C6-C8-N9-H20 173° | 1.95 |
| 4 | C1-S2-C3-C4 -167°; C6-C8-N9-H20 175° | 2.17 |

### CS[C@@H]1CCC(=O)[C@H](N)C1

| conformer | shape | energy above the lowest (kcal/mol) |
| --- | --- | --- |
| 1 | C1-S2-C3-C4 -170°; C6-C8-N9-H20 52° | 0.00 |
| 2 | C1-S2-C3-C4 -69°; C6-C8-N9-H20 51° | 0.19 |
| 3 | C1-S2-C3-C4 68°; C6-C8-N9-H20 55° | 0.64 |
| 4 | C1-S2-C3-C4 -171°; C6-C8-N9-H20 20° | 0.65 |
| 5 | C1-S2-C3-C4 68°; C6-C8-N9-H20 23° | 0.88 |

### CS[C@@H]1CCC(=O)[C@@H](NC(C)=O)C1

| conformer | shape | energy above the lowest (kcal/mol) |
| --- | --- | --- |
| 1 | C1-S2-C3-C4 172°; C6-C8-N9-C10 -162°; C8-N9-C10-C11 174° | 0.00 |
| 2 | C1-S2-C3-C4 -65°; C6-C8-N9-C10 -161°; C8-N9-C10-C11 175° | 1.98 |
| 3 | C1-S2-C3-C4 72°; C6-C8-N9-C10 -161°; C8-N9-C10-C11 174° | 4.34 |
| 4 | C1-S2-C3-C4 177°; C6-C8-N9-C10 -169°; C8-N9-C10-C11 172° | 4.86 |
| 5 | C1-S2-C3-C4 -168°; C6-C8-N9-C10 57°; C8-N9-C10-C11 -166° | 5.30 |

### CS[C@@H]1CCC(=O)[C@H](NC(C)=O)C1

| conformer | shape | energy above the lowest (kcal/mol) |
| --- | --- | --- |
| 1 | C1-S2-C3-C4 -169°; C6-C8-N9-C10 163°; C8-N9-C10-C11 -178° | 0.00 |
| 2 | C1-S2-C3-C4 -70°; C6-C8-N9-C10 157°; C8-N9-C10-C11 -173° | 0.58 |
| 3 | C1-S2-C3-C4 -67°; C6-C8-N9-C10 158°; C8-N9-C10-C11 -175° | 0.80 |
| 4 | C1-S2-C3-C4 71°; C6-C8-N9-C10 159°; C8-N9-C10-C11 -174° | 1.04 |
| 5 | C1-S2-C3-C4 -73°; C6-C8-N9-C10 161°; C8-N9-C10-C11 -173° | 3.29 |

### CS[C@@H]1CCC(=O)[C@H](O)C1

| conformer | shape | energy above the lowest (kcal/mol) |
| --- | --- | --- |
| 1 | C1-S2-C3-C4 -170°; C6-C8-O9-H20 2°; hydrogen bond O9-H···O7 2.03 Å | 0.00 |
| 2 | C1-S2-C3-C4 -69°; C6-C8-O9-H20 2°; hydrogen bond O9-H···O7 2.03 Å | 0.08 |
| 3 | C1-S2-C3-C4 69°; C6-C8-O9-H20 3°; hydrogen bond O9-H···O7 2.03 Å | 0.41 |
| 4 | C1-S2-C3-C4 -72°; C6-C8-O9-H20 10°; hydrogen bond O9-H···O7 2.05 Å | 3.27 |
| 5 | C1-S2-C3-C4 179°; C6-C8-O9-H20 11°; hydrogen bond O9-H···O7 2.05 Å | 3.68 |

### CS[C@@H]1CCC(=O)[C@H](OC(C)=O)C1

| conformer | shape | energy above the lowest (kcal/mol) |
| --- | --- | --- |
| 1 | C1-S2-C3-C4 -170°; C6-C8-O9-C10 73°; C8-O9-C10-C11 -172° | 0.00 |
| 2 | C1-S2-C3-C4 -69°; C6-C8-O9-C10 73°; C8-O9-C10-C11 -173° | 0.06 |
| 3 | C1-S2-C3-C4 64°; C6-C8-O9-C10 74°; C8-O9-C10-C11 -173° | 0.42 |
| 4 | C1-S2-C3-C4 -169°; C6-C8-O9-C10 154°; C8-O9-C10-C11 -180° | 1.40 |
| 5 | C1-S2-C3-C4 -71°; C6-C8-O9-C10 150°; C8-O9-C10-C11 180° | 1.72 |